**Reaction enthalpies from bond strengths, calculated (gas phase, 298.15 K, bond dissociation enthalpies in kJ/mol, from a machine-learned potential, ±2 kJ/mol)**

CC=CC(=O)N=[N+]=[N-] + Br -> [N-]=[N+]=NC(=O)C=CBr + C: ΔH 26 kJ/mol
  broken: C-C in CC=CC(=O)N=[N+]=[N-] 435, Br-H in Br 365
  formed: C-Br in [N-]=[N+]=NC(=O)C=CBr 336, C-H in C 438

O=CC1CCN(Br)C1 + ClCl -> O=CCl + ClC1CCN(Br)C1: ΔH -112 kJ/mol
  broken: C-C in O=CC1CCN(Br)C1 337, Cl-Cl in ClCl 242
  formed: C-Cl in O=CCl 347, C-Cl in ClC1CCN(Br)C1 344